House of single atoms of H, H16, computed

Start (Å):
H -1.80 0.01 0.03
H -1.02 -0.01 -0.03
H -0.16 0.01 -0.01
H 0.74 -0.00 -0.01
H 1.61 -0.09 -0.01
H 1.85 0.61 0.02
H 1.91 1.54 -0.06
H 1.87 2.42 -0.01
H 1.32 3.08 -0.05
H 0.73 3.68 -0.06
H 0.14 4.22 -0.01
H -0.54 3.83 -0.11
H -1.00 3.14 0.01
H -1.74 2.47 -0.12
H -1.85 1.77 0.02
H -1.80 0.79 0.03

Relaxed: 8 H2 (hydrogen)
Energy released: 345 kcal/mol, ±2%

Relaxed positions (Å):
H -3.76 -1.78 0.12
H -0.90 -2.49 0.00
H -0.23 -2.81 -0.03
H 2.42 -1.47 0.09
H 3.02 -1.92 0.06
H 4.18 0.97 0.02
H 4.66 1.53 0.07
H 2.87 3.61 -0.28
H 2.62 4.31 -0.28
H 1.04 6.60 -0.29
H 0.39 6.95 -0.27
H -3.01 5.72 -0.28
H -3.58 5.25 -0.33
H -2.75 2.36 0.42
H -3.06 1.70 0.54
H -3.64 -1.05 0.06